Calculated enthalpies of isomers of C5H12BNO2S (gas phase, 298.15 K, ±0.2 kcal/mol)

isomer	enthalpy above the lowest of these (kcal/mol)
N[C@@H]1CC[C@H](SB(O)O)C1	0.0
N[C@@H]1CC[C@@H](SB(O)O)C1	4.0